Isomers (computed, gas phase, 298.15 K, machine-learned potential, ±1 kJ/mol)

C7H7F2NO2

isomer	enthalpy above the lowest of these (kJ/mol)
N#CCCC(=O)/C=C(\O)C(F)F	0
N#CCCC(=O)/C=C(/O)C(F)F	32

C7H10O3S

isomer	enthalpy above the lowest of these (kJ/mol)
CS[C@H](O)/C=C\C(=O)C(C)=O	8
CS[C@H](O)/C=C/C(=O)C(C)=O	0

C7H12O

isomer	enthalpy above the lowest of these (kJ/mol)
C/C=C/[C@H]1C[C@H]1CO	85
CC(=O)C[C@H]1C[C@@H]1C	14
CC[C@H]1C[C@@H]1C(C)=O	0
C[C@H]1C[C@H]1/C=C/CO	92

C13H15ClO

isomer	enthalpy above the lowest of these (kJ/mol)
O/C(=C/C1CCC1)Cc1ccc(Cl)cc1	3
O/C(=C\C1CCC1)Cc1ccc(Cl)cc1	0

C6H13N3O3S

isomer	enthalpy above the lowest of these (kJ/mol)
NC(=O)[C@H]1CCN[C@H]1CS(N)(=O)=O	1
NC(=O)[C@H]1CCN[C@@H]1CS(N)(=O)=O	0

C4H9OPS

isomer	enthalpy above the lowest of these (kJ/mol)
CP(C)[C@H]1O[C@@H]1S	149
CSC[P@H]C(C)=O	71
CP(C)CC(=O)S	0
C=CC[P@H][S@@](C)=O	164